Calculated positions (Å), relaxed molecules. Atoms in the order of the SMILES, hydrogens last

## CC(=O)O/C=C\OCC1CC1

atom x y z
C1 -2.626 -3.243 1.122
C2 -1.598 -2.618 2.012
O3 -1.458 -2.824 3.188
O4 -0.823 -1.763 1.298
C5 0.182 -1.115 1.986
C6 0.927 -0.205 1.364
O7 0.756 0.115 0.059
C8 1.455 1.293 -0.337
C9 1.255 1.500 -1.799
C10 1.278 2.908 -2.324
C11 -0.015 2.144 -2.268
H12 -3.226 -2.465 0.656
H13 -3.255 -3.904 1.708
H14 -2.132 -3.798 0.329
H15 0.326 -1.389 3.017
H16 1.720 0.295 1.906
H17 2.517 1.179 -0.097
H18 1.066 2.153 0.219
H19 1.677 0.733 -2.433
H20 1.422 3.705 -1.609
H21 1.728 3.078 -3.289
H22 -0.732 2.423 -1.511
H23 -0.441 1.799 -3.196

C5=C6 Z: O4 and O7 on the same side

## CC[C@@H](N)C(=O)NCN(C)C

atom x y z
C1 -1.876 2.800 -1.965
C2 -1.024 1.647 -1.452
C3 -0.191 2.011 -0.224
N4 -1.059 2.230 0.932
C5 0.798 0.876 0.025
O6 1.770 0.731 -0.698
N7 0.484 0.062 1.059
C8 1.211 -1.141 1.355
N9 0.480 -2.329 0.942
C10 1.143 -3.510 1.465
C11 0.388 -2.409 -0.508
H12 -2.408 2.511 -2.869
H13 -2.629 3.116 -1.242
H14 -1.254 3.663 -2.203
H15 -1.657 0.793 -1.198
H16 -0.334 1.326 -2.230
H17 0.424 2.881 -0.475
H18 -0.566 2.736 1.656
H19 -1.853 2.797 0.671
H20 -0.397 0.245 1.515
H21 1.370 -1.211 2.431
H22 2.185 -1.056 0.857
H23 0.573 -4.395 1.189
H24 2.165 -3.627 1.076
H25 1.192 -3.459 2.552
H26 1.376 -2.488 -0.982
H27 -0.205 -3.280 -0.779
H28 -0.105 -1.522 -0.898

C3 [C@@H]: H17, N4, C5 clockwise seen from C2